Isomers (computed, gas phase, 298.15 K)

C7H7F2NO2 (±2 kJ/mol):

isomer	ΔH relative to the lowest isomer listed (kJ/mol)
O=C(O)Cc1ccc(C(F)F)[nH]1	0
CC(=O)Nc1ccc(C(F)F)o1	73
O=[N+]([O-])[C@H]1C=C[C@@H](C(F)F)C=C1	379

C10H9F4N (±1 kJ/mol):

isomer	ΔH relative to the lowest isomer listed (kJ/mol)
FC[C@@H]1N[C@H]1c1ccc(C(F)(F)F)cc1	0
FC[C@@H]1N[C@@H]1c1ccc(C(F)(F)F)cc1	3

C5H11NO2S (±1.7 kJ/mol):

isomer	ΔH relative to the lowest isomer listed (kJ/mol)
CC(C)N[C@@H](S)C(=O)O	0
CC(C)(C)N(S)C(=O)O	8
CCCOC(=O)[C@@H](N)S	16
CC[C@@H](N)C(=O)OCS	18
CCOC(=O)[C@@H](N)SC	19
NS(=O)(=O)C1CCCC1	25
CSCOC(=O)[C@@H](C)N	26
CC[C@@H](NSC)C(=O)O	28
CS(=O)(=O)[C@@H]1CCCN1	80
CS(=O)(=O)[C@@H]1CC[C@@H]1N	125
CO[C@@H]1CC[C@@]1(S)NO	301

C9H19N (±1.9 kJ/mol):

isomer	ΔH relative to the lowest isomer listed (kJ/mol)
CC(C)C1CCN(C)CC1	0
CC(C)C[C@@H](CN)C1CC1	74
CN(C)C(C)(C)CC1CC1	122

C3H8N2O (±0.7 kJ/mol):

isomer	ΔH relative to the lowest isomer listed (kJ/mol)
N[C@@H]1N[C@@H]1CO	0
N[C@@H]1N[C@H]1CO	2

C3H6N4O (±1.5 kJ/mol):

isomer	ΔH relative to the lowest isomer listed (kJ/mol)
Cn1c(N)nnc1O	0
NCc1nnc(N)o1	23
NCn1ncc(O)n1	54
OCCc1nn[nH]n1	85
OCCn1ncnn1	102
Cn1ncc(NO)n1	213